Conformers, computed (isolated molecules, atoms numbered as in the SMILES, hydrogens last, ±0.004 eV)

**C[C@H](c1ccccc1)[C@H]1CCOCN1**

conformer	shape	energy above the lowest (eV)
1	C1-C2-C3-C4 -60°; C1-C2-C9-C10 180°; C2 on C9 equatorial	0.000
2	C1-C2-C3-C4 140°; C1-C2-C9-C10 64°; C2 on C9 equatorial	0.012
3	C1-C2-C3-C4 -63°; C1-C2-C9-C10 -77°; C2 on C9 equatorial	0.076
4	C1-C2-C3-C4 -61°; C1-C2-C9-C10 -179°; C2 on C9 axial	0.094
5	C1-C2-C3-C4 -43°; C1-C2-C9-C10 67°; C2 on C9 axial	0.233

**C[C@H](c1ccccc1)C1Cc2ccccc2C1**

conformer	shape	energy above the lowest (eV)
1	C1-C2-C3-C4 117°; C1-C2-C9-C10 -59°	0.000
2	C1-C2-C3-C4 -63°; C1-C2-C9-C10 -68°	0.038
3	C1-C2-C3-C4 139°; C1-C2-C9-C10 -172°	0.064
4	C1-C2-C3-C4 156°; C1-C2-C9-C10 -59°	0.064
5	C1-C2-C3-C4 135°; C1-C2-C9-C10 67°	0.080

**C[C@H](c1ccccc1)[C@H]1N[C@@H]1S(N)(=O)=O**

conformer	shape	energy above the lowest (eV)
1	C1-C2-C3-C4 -50°; C1-C2-C9-N10 76°; N10-C11-S12-N13 87°; C11-S12-N13-H28 118°	0.000
2	C1-C2-C3-C4 -85°; C1-C2-C9-N10 -46°; N10-C11-S12-N13 87°; C11-S12-N13-H28 120°	0.002
3	C1-C2-C3-C4 148°; C1-C2-C9-N10 -153°; N10-C11-S12-N13 87°; C11-S12-N13-H28 121°	0.010
4	C1-C2-C3-C4 133°; C1-C2-C9-N10 76°; N10-C11-S12-N13 84°; C11-S12-N13-H28 -64°	0.019
5	C1-C2-C3-C4 -29°; C1-C2-C9-N10 -153°; N10-C11-S12-N13 83°; C11-S12-N13-H28 71°	0.037

**C[C@H](c1ccccc1)[C@@H]1N[C@H]1S(N)(=O)=O**

conformer	shape	energy above the lowest (eV)
1	C1-C2-C3-C4 -54°; C1-C2-C9-N10 -87°; N10-C11-S12-N13 145°; C11-S12-N13-H28 73°	0.000
2	C1-C2-C3-C4 126°; C1-C2-C9-N10 -82°; N10-C11-S12-N13 151°; C11-S12-N13-H28 -96°	0.012
3	C1-C2-C3-C4 -68°; C1-C2-C9-N10 -84°; N10-C11-S12-N13 -85°; C11-S12-N13-H28 -120°	0.022
4	C1-C2-C3-C4 113°; C1-C2-C9-N10 40°; N10-C11-S12-N13 -87°; C11-S12-N13-H28 -120°	0.028
5	C1-C2-C3-C4 -78°; C1-C2-C9-N10 -88°; N10-C11-S12-N13 -84°; C11-S12-N13-H28 64°	0.052

**C[C@H](c1ccccc1)[C@@H]1N[C@@H]1S(N)(=O)=O**

conformer	shape	energy above the lowest (eV)
1	C1-C2-C3-C4 109°; C1-C2-C9-N10 -93°; N10-C11-S12-N13 -153°; C11-S12-N13-H28 -137°	0.000
2	C1-C2-C3-C4 -69°; C1-C2-C9-N10 -94°; N10-C11-S12-N13 -156°; C11-S12-N13-H28 -136°	0.025
3	C1-C2-C3-C4 -53°; C1-C2-C9-N10 -74°; N10-C11-S12-N13 87°; C11-S12-N13-H28 -111°	0.074
4	C1-C2-C3-C4 -49°; C1-C2-C9-N10 -69°; N10-C11-S12-N13 91°; C11-S12-N13-H28 -111°	0.074

**C[C@H](c1ccccc1)[C@H]1NCO[C@H](N)[C@@H]1/N=N/c1cncnn1**

conformer	shape	energy above the lowest (eV)
1	C1-C2-C3-C4 -12°; C1-C2-C9-N10 -70°; O12-C13-N14-H38 -74°; C13-C15-N16-N17 107°; N16-N17-C18-C19 -2°; C2 on C9 equatorial; N14 on C13 axial; N16 on C15 equatorial	0.000
2	C1-C2-C3-C4 -46°; C1-C2-C9-N10 64°; O12-C13-N14-H38 -71°; C13-C15-N16-N17 90°; N16-N17-C18-C19 136°; C2 on C9 equatorial; N14 on C13 axial; N16 on C15 equatorial	0.003
3	C1-C2-C3-C4 142°; C1-C2-C9-N10 67°; O12-C13-N14-H38 88°; C13-C15-N16-N17 -85°; N16-N17-C18-C19 -24°; C2 on C9 equatorial; N14 on C13 axial; N16 on C15 equatorial; hydrogen bond N14-H···N17 2.20 Å	0.045
4	C1-C2-C3-C4 137°; C1-C2-C9-N10 70°; O12-C13-N14-H38 61°; C13-C15-N16-N17 140°; N16-N17-C18-C19 138°	0.109
5	C1-C2-C3-C4 -61°; C1-C2-C9-N10 -177°; O12-C13-N14-H38 -73°; C13-C15-N16-N17 92°; N16-N17-C18-C19 36°; C2 on C9 equatorial; N14 on C13 axial; N16 on C15 equatorial	0.110